Calculated electron affinities of radicals (gas phase, 298.15 K, machine-learned potential, ±3 kJ/mol):

radical: anion; electron affinity (kJ/mol)
COC(=O)c1ccc2ccc(C([NH])=O)cc2n1: COC(=O)c1ccc2ccc(C([NH-])=O)cc2n1; 320.4
COC(=O)c1ccc2ccc(C[O])cc2n1: COC(=O)c1ccc2ccc(C[O-])cc2n1; 236.9